**Proton affinities (computed, isolated molecules, 298.15 K, from a machine-learned potential, ±2 kJ/mol)**

CCc1ccc(C(=O)OC)o1:

ion formed: atom, proton affinity (kJ/mol)
CCc1ccc(C(=[OH+])OC)o1: O, 875
CCc1ccc(C(=O)[OH+]C)o1: O, 784

CCc1ccc(CN)o1:

CCc1ccc(C[NH3+])o1: N, 924

CCc1ccc(NC(C)=O)o1:

CCc1ccc(NC(C)=[OH+])o1: O, 887

CCc1ccc(OC(C)=O)o1:

CCc1ccc(OC(C)=[OH+])o1: O, 829

CCc1ccc(S)o1:

CCc1ccc([SH2+])o1: S, 782